## Proton affinity by substituent (calculated, gas phase, 298.15 K, ±0.5 kcal/mol)

| substituent | molecule | product | proton affinity (kcal/mol) |
| --- | --- | --- | --- |
| nitro | CSC(O)(C#N)C[N+](=O)[O-] | CSC(O)(C#[NH+])C[N+](=O)[O-] | 184.1 |
| mercapto | CSC(O)(C#N)CS | CSC(O)(C#[NH+])CS | 188.2 |
| H | CSC(C)(O)C#N | CSC(C)(O)C#[NH+] | 188.9 |
| vinyl | C=CCC(O)(C#N)SC | C=CCC(O)(C#[NH+])SC | 191.2 |
| isopropenyl | C=C(C)CC(O)(C#N)SC | C=C(C)CC(O)(C#[NH+])SC | 191.5 |
| propynyl | CC#CCC(O)(C#N)SC | CC#CCC(O)(C#[NH+])SC | 192.2 |
| dimethylamino | CSC(O)(C#N)CN(C)C | CSC(O)(C#[NH+])CN(C)C | 194.0 |
| 4-methoxyphenyl | COc1ccc(CC(O)(C#N)SC)cc1 | COc1ccc(CC(O)(C#[NH+])SC)cc1 | 195.2 |